**Conformers, calculated (gas phase, atoms numbered as in the SMILES, hydrogens last, machine-learned potential, ±0.004 eV)**

CN(/C=C/[N+](=O)[O-])CCC(=O)O:

conformer,shape,energy above the lowest (eV)
1,C1-N2-C3-C4 169°; C3-C4-N5-O6 178°; C1-N2-C8-C9 115°; N2-C8-C9-C10 -70°; C8-C9-C10-O11 -11°,0.000
2,C1-N2-C3-C4 0°; C3-C4-N5-O6 -1°; C1-N2-C8-C9 93°; N2-C8-C9-C10 -71°; C8-C9-C10-O11 -16°,0.017
3,C1-N2-C3-C4 3°; C3-C4-N5-O6 178°; C1-N2-C8-C9 69°; N2-C8-C9-C10 70°; C8-C9-C10-O11 23°,0.031
4,C1-N2-C3-C4 4°; C3-C4-N5-O6 179°; C1-N2-C8-C9 73°; N2-C8-C9-C10 -178°; C8-C9-C10-O11 4°,0.046
5,C1-N2-C3-C4 -168°; C3-C4-N5-O6 1°; C1-N2-C8-C9 85°; N2-C8-C9-C10 178°; C8-C9-C10-O11 -5°,0.062

CN(/C=C/[N+](=O)[O-])C[N+](=O)[O-]:

conformer,shape,energy above the lowest (eV)
1,C1-N2-C3-C4 6°; C3-C4-N5-O6 180°; C1-N2-C8-N9 74°; N2-C8-N9-O10 5°,0.000
2,C1-N2-C3-C4 161°; C3-C4-N5-O6 0°; C1-N2-C8-N9 -83°; N2-C8-N9-O10 13°,0.050

CN(/C=C\[N+](=O)[O-])C[N+](=O)[O-]:

conformer,shape,energy above the lowest (eV)
1,C1-N2-C3-C4 173°; C3-C4-N5-O6 172°; C1-N2-C8-N9 73°; N2-C8-N9-O10 12°,0.000
2,C1-N2-C3-C4 28°; C3-C4-N5-O6 -161°; C1-N2-C8-N9 75°; N2-C8-N9-O10 10°,0.015
3,C1-N2-C3-C4 -163°; C3-C4-N5-O6 8°; C1-N2-C8-N9 78°; N2-C8-N9-O10 0°,0.017

CN(/C=C\[N+](=O)[O-])Cc1ccc(C(F)(F)F)cc1:

conformer,shape,energy above the lowest (eV)
1,C1-N2-C3-C4 17°; C3-C4-N5-O6 23°; C1-N2-C8-C9 -78°; N2-C8-C9-C10 -15°; C11-C12-C13-F14 -111°,0.000
2,C1-N2-C3-C4 172°; C3-C4-N5-O6 159°; C1-N2-C8-C9 120°; N2-C8-C9-C10 131°; C11-C12-C13-F14 -138°,0.041
3,C1-N2-C3-C4 -176°; C3-C4-N5-O6 12°; C1-N2-C8-C9 70°; N2-C8-C9-C10 49°; C11-C12-C13-F14 22°,0.043
4,C1-N2-C3-C4 -169°; C3-C4-N5-O6 26°; C1-N2-C8-C9 -126°; N2-C8-C9-C10 -135°; C11-C12-C13-F14 -61°,0.047
5,C1-N2-C3-C4 16°; C3-C4-N5-O6 -162°; C1-N2-C8-C9 63°; N2-C8-C9-C10 41°; C11-C12-C13-F14 48°,0.055